Enthalpies of isomers, calculated (gas phase, 298.15 K):

C11H13NO2 (±0.01 eV):

| isomer | relative enthalpy (eV) |
| --- | --- |
| C[C@H]1CC[C@H]1c1ccc([N+](=O)[O-])cc1 | 0.057 |
| C[C@H]1CC[C@@H]1c1ccc([N+](=O)[O-])cc1 | 0.000 |

C13H17NO (±0.011 eV):

| isomer | relative enthalpy (eV) |
| --- | --- |
| Cc1ccc(CC(=O)/N=C/C(C)C)cc1 | 0.002 |
| Cc1ccc(CC(=O)/N=C\C(C)C)cc1 | 0.000 |

C13H12ClF (±0.011 eV):

| isomer | relative enthalpy (eV) |
| --- | --- |
| FC[C@@H]1C=C[C@@H](c2ccc(Cl)cc2)C=C1 | 0.009 |
| FC[C@@H]1C=C[C@H](c2ccc(Cl)cc2)C=C1 | 0.000 |

C18H32O (±0.013 eV):

| isomer | relative enthalpy (eV) |
| --- | --- |
| OC[C@H]1CCC[C@H](C[C@@H]2CC[C@H]3CCCC[C@@H]3C2)C1 | 0.000 |
| OC[C@H]1CCC[C@H](C[C@@H]2CC[C@H]3CCCC[C@H]3C2)C1 | 0.371 |
| OC[C@H]1CCC[C@@H](C[C@H]2CC[C@H]3CCCC[C@H]3C2)C1 | 0.043 |
| OC[C@H]1CCC[C@H](C[C@@H]2CC[C@@H]3CCCC[C@@H]3C2)C1 | 0.331 |

C11H15N (±0.02 eV):

| isomer | relative enthalpy (eV) |
| --- | --- |
| CN(C)c1cccc(C2CC2)c1 | 0.219 |
| C=CCc1ccc(N(C)C)cc1 | 0.000 |
| CN(C)c1ccccc1C1CC1 | 0.292 |
| CN(C)c1ccc(C2CC2)cc1 | 0.247 |

C4H5ClF2O2 (±0.018 eV):

| isomer | relative enthalpy (eV) |
| --- | --- |
| O=C(O)C[C@H](Cl)C(F)F | 0.000 |
| O=C(CCl)OCC(F)F | 0.646 |
| O=C(O)[C@H](Cl)CC(F)F | 0.095 |
| O=C(CC(F)F)OCCl | 0.470 |